Conformers, computed (isolated molecules, atoms numbered as in the SMILES, hydrogens last, machine-learned potential, ±0.004 eV)

C=C[C@@H](CC=O)Cc1ccncc1

| conformer | shape | ΔE (eV) |
| --- | --- | --- |
| 1 | C1-C2-C3-C4 126°; C2-C3-C4-C5 -166°; C3-C4-C5-O6 4°; C2-C3-C7-C8 72°; C3-C7-C8-C9 80° | 0.000 |
| 2 | C1-C2-C3-C4 121°; C2-C3-C4-C5 -170°; C3-C4-C5-O6 4°; C2-C3-C7-C8 -68°; C3-C7-C8-C9 85° | 0.015 |
| 3 | C1-C2-C3-C4 -6°; C2-C3-C4-C5 -171°; C3-C4-C5-O6 5°; C2-C3-C7-C8 -79°; C3-C7-C8-C9 75° | 0.015 |
| 4 | C1-C2-C3-C4 -7°; C2-C3-C4-C5 -165°; C3-C4-C5-O6 6°; C2-C3-C7-C8 68°; C3-C7-C8-C9 -102° | 0.016 |
| 5 | C1-C2-C3-C4 111°; C2-C3-C4-C5 -75°; C3-C4-C5-O6 -13°; C2-C3-C7-C8 176°; C3-C7-C8-C9 114° | 0.029 |

C=C[C@@H]1SCOC[C@@H]1Sc1cccc(OC)c1Oc1cccs1

| conformer | shape | ΔE (eV) |
| --- | --- | --- |
| 1 | C1-C2-C3-S4 -113°; C7-C8-S9-C10 -166°; C8-S9-C10-C11 136°; C13-C14-O15-C16 4°; C14-C17-O18-C19 83°; C2 on C3 axial; S9 on C8 equatorial | 0.000 |
| 2 | C1-C2-C3-S4 -14°; C7-C8-S9-C10 176°; C8-S9-C10-C11 117°; C13-C14-O15-C16 3°; C14-C17-O18-C19 79°; C2 on C3 axial; S9 on C8 equatorial | 0.016 |
| 3 | C1-C2-C3-S4 -1°; C7-C8-S9-C10 129°; C8-S9-C10-C11 125°; C13-C14-O15-C16 6°; C14-C17-O18-C19 74°; C2 on C3 equatorial; S9 on C8 axial | 0.051 |
| 4 | C1-C2-C3-S4 -13°; C7-C8-S9-C10 82°; C8-S9-C10-C11 -115°; C13-C14-O15-C16 7°; C14-C17-O18-C19 64°; C2 on C3 equatorial; S9 on C8 axial | 0.064 |
| 5 | C1-C2-C3-S4 -121°; C7-C8-S9-C10 139°; C8-S9-C10-C11 -62°; C13-C14-O15-C16 -1°; C14-C17-O18-C19 -104°; C2 on C3 equatorial; S9 on C8 axial | 0.100 |

CON1CCO[C@@H](S(C)(=O)=O)C1

| conformer | shape | ΔE (eV) |
| --- | --- | --- |
| 1 | C1-O2-N3-C4 131°; O6-C7-S8-C9 -53°; O2 on N3 equatorial; S8 on C7 equatorial | 0.000 |
| 2 | C1-O2-N3-C4 -122°; O6-C7-S8-C9 -63°; O2 on N3 equatorial; S8 on C7 axial | 0.009 |
| 3 | C1-O2-N3-C4 127°; O6-C7-S8-C9 50°; O2 on N3 equatorial; S8 on C7 equatorial | 0.015 |
| 4 | C1-O2-N3-C4 -130°; O6-C7-S8-C9 50°; O2 on N3 axial; S8 on C7 equatorial | 0.050 |
| 5 | C1-O2-N3-C4 -123°; O6-C7-S8-C9 88°; O2 on N3 equatorial; S8 on C7 axial | 0.112 |

C[Si](C)(C)[C@@H](F)CF

| conformer | shape | ΔE (eV) |
| --- | --- | --- |
| 1 | C1-Si2-C5-F6 71°; Si2-C5-C7-F8 -44° | 0.000 |
| 2 | C1-Si2-C5-F6 168°; Si2-C5-C7-F8 60° | 0.079 |